## Computed electron affinities of radicals (isolated molecules, 298.15 K, ±0.5 kcal/mol)

radical,anion,electron affinity (kcal/mol)
NS(=O)(=O)[CH]C1CO1,NS(=O)(=O)[CH-]C1CO1,53.2
NS(=O)(=O)[CH]C(F)F,NS(=O)(=O)[CH-]C(F)F,66.6
NS(=O)(=O)[CH]C(F)(F)F,NS(=O)(=O)[CH-]C(F)(F)F,70.2
NS(=O)(=O)[CH]C(=O)O,NS(=O)(=O)[CH-]C(=O)O,74.9
[NH]S(=O)(=O)CC1CO1,[NH-]S(=O)(=O)CC1CO1,79.5
[NH]S(=O)(=O)CC(F)F,[NH-]S(=O)(=O)CC(F)F,83.7
[NH]S(=O)(=O)CC(F)(F)F,[NH-]S(=O)(=O)CC(F)(F)F,85.9
[NH]S(=O)(=O)CC(=O)O,[NH-]S(=O)(=O)CC(=O)O,93.9
NS(=O)(=O)CC([O])=O,NS(=O)(=O)CC(=O)[O-],103.9